## Calculated proton affinities (gas phase, 298.15 K, ±1.9 kJ/mol)

### COC(=O)c1ncns1

ion formed	atom	proton affinity (kJ/mol)
COC(=O)c1[nH+]cns1	N	868.2
COC(=O)c1nc[nH+]s1	N	837.8
COC(=[OH+])c1ncns1	O	818.8
C[OH+]C(=O)c1ncns1	O	744.7

### CC(=O)C(C)(O)C#N

ion formed	atom	proton affinity (kJ/mol)
CC(=[OH+])C(C)(O)C#N	O	780.3
CC(=O)C(C)(O)C#[NH+]	N	773.7

### Fc1ncccc1Cl

ion formed	atom	proton affinity (kJ/mol)
Fc1[nH+]cccc1Cl	N	865.0

### CSCC=NCN

ion formed	atom	proton affinity (kJ/mol)
CSCC=[NH+]CN	N	958.3
CSCC=NC[NH3+]	N	911.7

### O=CC(O)C(O)Cl

ion formed	atom	proton affinity (kJ/mol)
OC(Cl)C(O)C=[OH+]	O	783.0
O=CC([OH2+])C(O)Cl	O	770.5

### C=CCC(Cl)=NO

ion formed	atom	proton affinity (kJ/mol)
C=CCC(Cl)=[NH+]O	N	843.8
C=CCC(Cl)=N[OH2+]	O	741.3

### FC(F)Cn1ccnc1

ion formed	atom	proton affinity (kJ/mol)
FC(F)Cn1cc[nH+]c1	N	954.0

### CC(C)CC(=O)NCF

ion formed	atom	proton affinity (kJ/mol)
CC(C)CC(=[OH+])NCF	O	872.5

### CCN=CCC(=O)O

ion formed	atom	proton affinity (kJ/mol)
CC[NH+]=CCC(=O)O	N	947.6

### NCOC(=O)C(O)Cl

ion formed	atom	proton affinity (kJ/mol)
[NH3+]COC(=O)C(O)Cl	N	854.4

### CP(C)c1ncno1

ion formed	atom	proton affinity (kJ/mol)
C[PH+](C)c1ncno1	P	875.3
CP(C)c1[nH+]cno1	N	870.0
CP(C)c1nc[nH+]o1	N	838.0